Geometry (computed, isolated molecules, Å, at the energy minimum)

O/N=C(/[SiH3])Cc1ccc(F)cc1, C8H10FNOSi

22
O/N=C(/[SiH3])Cc1ccc(F)cc1
H -0.218 -3.834 1.196
H 0.731 -0.884 -1.893
C -1.032 0.908 -1.258
N 1.871 -1.833 1.002
C 1.004 -1.646 0.076
O 2.884 -0.849 1.002
C -1.915 1.910 -0.862
C -0.549 2.306 1.097
H -1.673 -2.213 0.126
H -0.319 -3.652 -1.219
C 1.034 -0.506 -0.916
C 0.320 1.304 0.685
H -2.789 2.160 -1.444
C -1.652 2.589 0.311
H -0.384 2.861 2.009
H 1.188 1.064 1.286
H 2.052 -0.128 -1.001
H 3.457 -1.159 1.708
Si -0.377 -2.915 0.060
C 0.091 0.597 -0.496
F -2.498 3.556 0.706
H -1.226 0.365 -2.173

Rotational constants (GHz): 1.446, 0.438, 0.382

O/N=C(/[SiH3])Cc1ccco1, C6H9NO2Si

19
O/N=C(/[SiH3])Cc1ccco1
O -3.021 -1.613 -0.782
C 1.860 2.231 0.185
H 0.452 -3.308 1.074
C 1.200 1.430 -0.803
Si 0.699 -1.953 0.559
C 0.036 1.012 -0.244
H -1.053 0.066 -1.787
C 1.045 2.234 1.266
C -0.910 -1.292 -0.152
H -3.638 -2.344 -0.715
H -2.025 0.511 -0.401
C -1.055 0.113 -0.696
N -1.864 -2.149 -0.186
O -0.073 1.498 1.025
H 1.105 2.694 2.235
H 1.544 1.194 -1.794
H 1.181 -1.064 1.632
H 2.806 2.735 0.098
H 1.712 -1.994 -0.513

Rotational constants (GHz): 2.068, 0.726, 0.617

O/N=C(\[SiH3])Cc1ccco1, C6H9NO2Si

19
O/N=C(\[SiH3])Cc1ccco1
H 0.311 2.031 1.393
H 3.205 -0.739 -1.884
H 3.718 -1.878 0.545
C 2.524 -0.899 -1.068
H 0.536 -0.094 -1.774
N -2.492 -0.074 -0.313
C -1.438 0.256 0.334
H -1.952 2.830 1.200
C 1.133 -0.558 -1.009
H -3.902 0.708 -1.264
C 0.697 -0.949 0.216
H -0.564 2.643 -0.770
Si -0.891 2.053 0.539
C -0.630 -0.883 0.890
O -3.142 1.073 -0.804
H -1.184 -1.814 0.764
H -0.464 -0.733 1.959
C 2.819 -1.468 0.124
O 1.718 -1.505 0.924

Rotational constants (GHz): 2.396, 0.628, 0.601

O/N=C/CBr, C2H4BrNO

9
O/N=C/CBr
Br 0.900 1.943 1.661
H 0.383 1.597 -0.756
N -0.933 -0.479 -0.522
H -2.281 -1.726 -0.803
C 0.871 0.963 -0.027
H 0.504 -1.069 0.834
O -1.496 -1.725 -0.251
C 0.138 -0.311 0.147
H 1.914 0.807 -0.283

Rotational constants (GHz): 14.234, 1.101, 1.059

O/N=C\CC(F)(F)F, C3H4F3NO

12
O/N=C\CC(F)(F)F
C 0.131 0.301 -0.341
H -3.328 -0.414 0.042
H -0.128 -0.038 -1.343
C 1.627 0.384 -0.242
O -2.425 -0.152 -0.151
N -1.692 -0.864 0.807
H -0.277 1.304 -0.226
F 2.021 0.834 0.956
F 2.202 -0.812 -0.420
H 0.187 -1.134 1.394
F 2.129 1.210 -1.163
C -0.447 -0.620 0.687

Rotational constants (GHz): 4.391, 1.078, 1.025

O/N=C/CC(F)F, C3H5F2NO

12
O/N=C/CC(F)F
F 1.323 1.869 -0.339
F -0.294 2.246 -1.761
C -0.100 0.080 -0.884
N -0.587 -1.384 0.929
H 1.335 -0.709 0.657
C 0.031 1.561 -0.635
O -0.031 -2.055 2.023
C 0.304 -0.714 0.314
H 0.534 -0.162 -1.737
H -0.593 1.927 0.179
H -0.787 -2.517 2.391
H -1.135 -0.142 -1.136

Rotational constants (GHz): 7.476, 1.137, 1.041